Reaction enthalpies from bond strengths (computed, gas phase, 298.15 K, bond dissociation enthalpies in kcal/mol, ±0.5 kcal/mol)

NC(Cl)C(=O)NCC1CC1 + water, O -> ONCC1CC1 + NC(Cl)C=O: ΔH 63.8 kcal/mol
  broken: N-C in NC(Cl)C(=O)NCC1CC1 100.3, O-H in water, O 118.6
  formed: N-O in ONCC1CC1 63.0, C-H in NC(Cl)C=O 92.1

NC(Cl)C(=O)NCCO + water, O -> NC(O)Cl + O=CNCCO: ΔH 11.3 kcal/mol
  broken: C-C in NC(Cl)C(=O)NCCO 84.0, O-H in water, O 118.6
  formed: C-O in NC(O)Cl 96.3, C-H in O=CNCCO 95.0